**Calculated conformers (isolated molecules, atoms numbered as in the SMILES, hydrogens last, ±0.4 kJ/mol)**

**C=C[C@H]1N[C@H](OCC)SC[C@@H]1Sc1cccc(P(C)C)c1**

conformer	shape	relative energy (kJ/mol)
1	C1-C2-C3-N4 113°; N4-C5-O6-C7 174°; C5-O6-C7-C8 -67°; C10-C11-S12-C13 58°; C11-S12-C13-C14 -117°; C2 on C3 equatorial; O6 on C5 axial; S12 on C11 equatorial	0.00
2	C1-C2-C3-N4 98°; N4-C5-O6-C7 172°; C5-O6-C7-C8 117°; C10-C11-S12-C13 -63°; C11-S12-C13-C14 89°; C2 on C3 equatorial; O6 on C5 axial; S12 on C11 equatorial	0.12
3	C1-C2-C3-N4 113°; N4-C5-O6-C7 62°; C5-O6-C7-C8 173°; C10-C11-S12-C13 152°; C11-S12-C13-C14 -61°; C2 on C3 equatorial; O6 on C5 axial; S12 on C11 equatorial	6.21
4	C1-C2-C3-N4 -13°; N4-C5-O6-C7 63°; C5-O6-C7-C8 173°; C10-C11-S12-C13 125°; C11-S12-C13-C14 -145°; C2 on C3 equatorial; O6 on C5 axial; S12 on C11 equatorial	9.08
5	C1-C2-C3-N4 19°; N4-C5-O6-C7 72°; C5-O6-C7-C8 75°; C10-C11-S12-C13 165°; C11-S12-C13-C14 121°; C2 on C3 axial; O6 on C5 equatorial; S12 on C11 axial	11.28

**C=C[C@H]1N[C@@H](OCC)SC[C@H]1Sc1cccc(P(C)C)c1**

conformer	shape	relative energy (kJ/mol)
1	C1-C2-C3-N4 130°; N4-C5-O6-C7 -72°; C5-O6-C7-C8 179°; C10-C11-S12-C13 -148°; C11-S12-C13-C14 58°; C2 on C3 equatorial; O6 on C5 equatorial; S12 on C11 axial	0.00
2	C1-C2-C3-N4 13°; N4-C5-O6-C7 -63°; C5-O6-C7-C8 -67°; C10-C11-S12-C13 92°; C11-S12-C13-C14 100°; C2 on C3 equatorial; O6 on C5 equatorial; S12 on C11 axial	2.38
3	C1-C2-C3-N4 8°; N4-C5-O6-C7 -93°; C5-O6-C7-C8 74°; C10-C11-S12-C13 -44°; C11-S12-C13-C14 -78°; C2 on C3 equatorial; O6 on C5 equatorial; S12 on C11 axial	3.25
4	C1-C2-C3-N4 123°; N4-C5-O6-C7 -77°; C5-O6-C7-C8 -86°; C10-C11-S12-C13 -148°; C11-S12-C13-C14 -171°; C2 on C3 equatorial; O6 on C5 equatorial; S12 on C11 axial	4.46
5	C1-C2-C3-N4 130°; N4-C5-O6-C7 55°; C5-O6-C7-C8 -104°; C10-C11-S12-C13 -45°; C11-S12-C13-C14 -81°; C2 on C3 equatorial; O6 on C5 equatorial; S12 on C11 axial	9.80

**C=C[C@H]1N[C@@H](OCC)SC[C@@H]1Sc1cccc(P(C)C)c1**

conformer	shape	relative energy (kJ/mol)
1	C1-C2-C3-N4 5°; N4-C5-O6-C7 -73°; C5-O6-C7-C8 -179°; C10-C11-S12-C13 62°; C11-S12-C13-C14 -112°; C2 on C3 equatorial; O6 on C5 equatorial; S12 on C11 equatorial	0.00
2	C1-C2-C3-N4 111°; N4-C5-O6-C7 -72°; C5-O6-C7-C8 -179°; C10-C11-S12-C13 152°; C11-S12-C13-C14 -61°; C2 on C3 equatorial; O6 on C5 equatorial; S12 on C11 equatorial	5.99
3	C1-C2-C3-N4 114°; N4-C5-O6-C7 65°; C5-O6-C7-C8 -170°; C10-C11-S12-C13 58°; C11-S12-C13-C14 -146°; C2 on C3 equatorial; O6 on C5 equatorial; S12 on C11 equatorial	6.88
4	C1-C2-C3-N4 3°; N4-C5-O6-C7 -77°; C5-O6-C7-C8 -84°; C10-C11-S12-C13 149°; C11-S12-C13-C14 -6°; C2 on C3 equatorial; O6 on C5 equatorial; S12 on C11 equatorial	9.70
5	C1-C2-C3-N4 -110°; N4-C5-O6-C7 -77°; C5-O6-C7-C8 -84°; C10-C11-S12-C13 115°; C11-S12-C13-C14 134°; C2 on C3 equatorial; O6 on C5 equatorial; S12 on C11 equatorial	13.25

**C=C[C@H]1N[C@H](Oc2conn2)[C@@](F)(P(C)C)[C@@H](S(N)(=O)=O)[C@H]1OC**

conformer	shape	relative energy (kJ/mol)
1	C1-C2-C3-N4 120°; N4-C5-O6-C7 79°; C5-O6-C7-C8 164°; C5-C12-P14-C15 -37°; C12-C17-S18-N19 64°; C2 on C3 equatorial; O6 on C5 axial; F13 on C12 equatorial; P14 on C12 axial; S18 on C17 equatorial; O23 on C22 axial; hydrogen bond N19-H···O23 2.04 Å	0.00
2	C1-C2-C3-N4 123°; N4-C5-O6-C7 146°; C5-O6-C7-C8 137°; C5-C12-P14-C15 32°; C12-C17-S18-N19 73°; C2 on C3 equatorial; O6 on C5 axial; F13 on C12 equatorial; P14 on C12 axial; S18 on C17 equatorial; O23 on C22 axial	8.43
3	C1-C2-C3-N4 -15°; N4-C5-O6-C7 77°; C5-O6-C7-C8 165°; C5-C12-P14-C15 24°; C12-C17-S18-N19 -155°; C2 on C3 equatorial; O6 on C5 axial; F13 on C12 equatorial; P14 on C12 axial; S18 on C17 equatorial; O23 on C22 axial	18.50
4	C1-C2-C3-N4 -18°; N4-C5-O6-C7 137°; C5-O6-C7-C8 41°; C5-C12-P14-C15 -172°; C12-C17-S18-N19 -156°; C2 on C3 equatorial; O6 on C5 axial; F13 on C12 equatorial; P14 on C12 axial; S18 on C17 equatorial; O23 on C22 axial	20.19

**C=C[C@H]1N[C@H](Oc2conn2)[C@@](F)(P(C)C)[C@@H](S(N)(=O)=O)[C@@H]1OC**

conformer	shape	relative energy (kJ/mol)
1	C1-C2-C3-N4 -16°; N4-C5-O6-C7 77°; C5-O6-C7-C8 169°; C5-C12-P14-C15 -51°; C12-C17-S18-N19 -155°; C2 on C3 equatorial; O6 on C5 axial; F13 on C12 equatorial; P14 on C12 axial; S18 on C17 equatorial; O23 on C22 equatorial; hydrogen bond N19-H···O23 2.26 Å	0.00
2	C1-C2-C3-N4 -14°; N4-C5-O6-C7 131°; C5-O6-C7-C8 111°; C5-C12-P14-C15 -163°; C12-C17-S18-N19 -156°; C2 on C3 equatorial; O6 on C5 axial; F13 on C12 equatorial; P14 on C12 axial; S18 on C17 equatorial; O23 on C22 equatorial; hydrogen bond N19-H···O23 2.09 Å	9.31
3	C1-C2-C3-N4 128°; N4-C5-O6-C7 151°; C5-O6-C7-C8 146°; C5-C12-P14-C15 -44°; C12-C17-S18-N19 -55°; C2 on C3 equatorial; O6 on C5 axial; F13 on C12 equatorial; P14 on C12 axial; S18 on C17 equatorial; O23 on C22 equatorial	13.92
4	C1-C2-C3-N4 -12°; N4-C5-O6-C7 150°; C5-O6-C7-C8 148°; C5-C12-P14-C15 -44°; C12-C17-S18-N19 -55°; C2 on C3 equatorial; O6 on C5 axial; F13 on C12 equatorial; P14 on C12 axial; S18 on C17 equatorial; O23 on C22 equatorial	14.83
5	C1-C2-C3-N4 9°; N4-C5-O6-C7 59°; C5-O6-C7-C8 -145°; C5-C12-P14-C15 -81°; C12-C17-S18-N19 -168°	24.66

**C=C[C@H]1N[C@]2(C=O)[C@H]1CCN[C@]2(C)Sc1ccnc2ccccc12**

conformer	shape	relative energy (kJ/mol)
1	C1-C2-C3-N4 138°; N4-C5-C6-O7 7°; N11-C12-S14-C15 62°; C12-S14-C15-C16 -78°	0.00
2	C1-C2-C3-N4 140°; N4-C5-C6-O7 4°; N11-C12-S14-C15 -169°; C12-S14-C15-C16 -77°	11.10
3	C1-C2-C3-N4 136°; N4-C5-C6-O7 3°; N11-C12-S14-C15 52°; C12-S14-C15-C16 89°	11.55
4	C1-C2-C3-N4 137°; N4-C5-C6-O7 -136°; N11-C12-S14-C15 76°; C12-S14-C15-C16 -74°	12.23
5	C1-C2-C3-N4 138°; N4-C5-C6-O7 -145°; N11-C12-S14-C15 -166°; C12-S14-C15-C16 -75°	13.01